Electron affinities of radicals, computed (isolated molecules, 298.15 K, machine-learned potential, ±0.5 kcal/mol)

| radical | anion | electron affinity (kcal/mol) |
| --- | --- | --- |
| C1CC2COCC2[N]1 | C1CC2COCC2[N-]1 | 22.2 |
| CSCN=CCC[NH] | CSCN=CCC[NH-] | 25.1 |
| C=CC=C(C(=O)B([O])O)N(C)C | C=CC=C(C(=O)B([O-])O)N(C)C | 72.6 |
| [C]#Cc1ccc(C=O)cc1F | [C-]#Cc1ccc(C=O)cc1F | 86.2 |